## Calculated reaction enthalpies from bond strengths (gas phase, 298.15 K, bond dissociation enthalpies in kJ/mol, ±2 kJ/mol)

CSc1cc2cccc(SC)c2[nH]1 + F (hydrogen fluoride) → CSc1cc2cccc(F)c2[nH]1 + CS (methanethiol): ΔH 56 kJ/mol
  broken: C-S in CSc1cc2cccc(SC)c2[nH]1 372, F-H in F (hydrogen fluoride) 570
  formed: C-F in CSc1cc2cccc(F)c2[nH]1 526, S-H in CS (methanethiol) 360